**Conformers (calculated, isolated molecules, atoms numbered as in the SMILES, hydrogens last, ±0.4 kJ/mol)**

CC(=O)C[C@@H](Cl)N(C)C

| conformer | shape | energy above the lowest (kJ/mol) |
| --- | --- | --- |
| 1 | C1-C2-C4-C5 -135°; C2-C4-C5-Cl6 69°; C4-C5-N7-C8 173° | 0.0 |
| 2 | C1-C2-C4-C5 -57°; C2-C4-C5-Cl6 -177°; C4-C5-N7-C8 -55° | 0.0 |
| 3 | C1-C2-C4-C5 112°; C2-C4-C5-Cl6 171°; C4-C5-N7-C8 166° | 2.6 |
| 4 | C1-C2-C4-C5 39°; C2-C4-C5-Cl6 62°; C4-C5-N7-C8 173° | 5.6 |
| 5 | C1-C2-C4-C5 63°; C2-C4-C5-Cl6 -66°; C4-C5-N7-C8 166° | 16.0 |

CC(=O)C[C@@H](Cl)Oc1ccccc1

| conformer | shape | energy above the lowest (kJ/mol) |
| --- | --- | --- |
| 1 | C1-C2-C4-C5 158°; C2-C4-C5-Cl6 169°; C4-C5-O7-C8 157°; C5-O7-C8-C9 -66° | 0.0 |
| 2 | C1-C2-C4-C5 156°; C2-C4-C5-Cl6 167°; C4-C5-O7-C8 162°; C5-O7-C8-C9 -174° | 0.1 |
| 3 | C1-C2-C4-C5 -155°; C2-C4-C5-Cl6 72°; C4-C5-O7-C8 164°; C5-O7-C8-C9 6° | 1.1 |

CC(=O)CC[C@@H](Cl)[C@@H]1CO1

| conformer | shape | energy above the lowest (kJ/mol) |
| --- | --- | --- |
| 1 | C1-C2-C4-C5 161°; C2-C4-C5-C6 -60°; C4-C5-C6-Cl7 -175°; C5-C6-C8-C9 148° | 0.0 |
| 2 | C1-C2-C4-C5 -160°; C2-C4-C5-C6 83°; C4-C5-C6-Cl7 -179°; C5-C6-C8-C9 150° | 1.2 |
| 3 | C1-C2-C4-C5 -176°; C2-C4-C5-C6 176°; C4-C5-C6-Cl7 -63°; C5-C6-C8-C9 139° | 8.5 |
| 4 | C1-C2-C4-C5 94°; C2-C4-C5-C6 69°; C4-C5-C6-Cl7 69°; C5-C6-C8-C9 142° | 10.4 |

CC(=O)CC[C@@H](Cl)[C@H]1CO1

| conformer | shape | energy above the lowest (kJ/mol) |
| --- | --- | --- |
| 1 | C1-C2-C4-C5 -174°; C2-C4-C5-C6 68°; C4-C5-C6-Cl7 65°; C5-C6-C8-C9 92° | 0.0 |
| 2 | C1-C2-C4-C5 -175°; C2-C4-C5-C6 68°; C4-C5-C6-Cl7 61°; C5-C6-C8-C9 -139° | 2.7 |
| 3 | C1-C2-C4-C5 -172°; C2-C4-C5-C6 66°; C4-C5-C6-Cl7 63°; C5-C6-C8-C9 -28° | 4.4 |
| 4 | C1-C2-C4-C5 169°; C2-C4-C5-C6 -84°; C4-C5-C6-Cl7 -66°; C5-C6-C8-C9 87° | 6.5 |
| 5 | C1-C2-C4-C5 179°; C2-C4-C5-C6 -69°; C4-C5-C6-Cl7 165°; C5-C6-C8-C9 -42° | 8.4 |